**Computed electron affinities of radicals (isolated molecules, 298.15 K, machine-learned potential, ±0.018 eV)**

radical           anion              electron affinity (eV)
[NH]CC(F)Cl       [NH-]CC(F)Cl       1.446
NCCC(F)[S]        NCCC(F)[S-]        2.455
N#C[CH]C(F)C(F)F  N#C[CH-]C(F)C(F)F  2.575